Acidities, computed (isolated molecules, 298.15 K, ±0.5 kcal/mol)

COCNC(=O)C(N)C(C)=O

ion formed: atom; deprotonation enthalpy (kcal/mol)
COCNC(=O)[C-](N)C(C)=O: C; 340.3
COC[N-]C(=O)C(N)C(C)=O: N; 347.0
[CH2-]C(=O)C(N)C(=O)NCOC: C; 354.9
COCNC(=O)C([NH-])C(C)=O: N; 368.6

COCNC(=O)C(N)C(C)C

COC[N-]C(=O)C(N)C(C)C: N; 352.9
COCNC(=O)[C-](N)C(C)C: C; 372.6
COCNC(=O)C([NH-])C(C)C: N; 373.3